Conformers, calculated (isolated molecules, atoms numbered as in the SMILES, hydrogens last, from a machine-learned potential, ±0.4 kJ/mol):

**CN[C@@H]1CCC[C@@H]([C@H](N)C(=O)C2CCCC2)C1**

| conformer | shape | relative energy (kJ/mol) |
| --- | --- | --- |
| 1 | C1-N2-C3-C4 -72°; C6-C7-C8-N9 -59°; C7-C8-N9-H31 173°; C7-C8-C10-O11 78°; C8-C10-C12-C13 -84°; N2 on C3 equatorial; C8 on C7 axial | 0.0 |
| 2 | C1-N2-C3-C4 -172°; C6-C7-C8-N9 -151°; C7-C8-N9-H31 -77°; C7-C8-C10-O11 105°; C8-C10-C12-C13 -52°; N2 on C3 axial; C8 on C7 equatorial | 6.5 |
| 3 | C1-N2-C3-C4 -75°; C6-C7-C8-N9 -177°; C7-C8-N9-H31 158°; C7-C8-C10-O11 90°; C8-C10-C12-C13 -78°; N2 on C3 equatorial; C8 on C7 axial | 11.9 |
| 4 | C1-N2-C3-C4 -70°; C6-C7-C8-N9 -68°; C7-C8-N9-H31 -36°; C7-C8-C10-O11 -105°; C8-C10-C12-C13 104°; N2 on C3 equatorial; C8 on C7 axial | 11.9 |
| 5 | C1-N2-C3-C4 -66°; C6-C7-C8-N9 -177°; C7-C8-N9-H31 163°; C7-C8-C10-O11 87°; C8-C10-C12-C13 167°; N2 on C3 equatorial; C8 on C7 axial | 14.4 |

**CN[C@@H]1CCC[C@@H]([C@H](OC(N)=O)c2cc[nH]n2)SCN1**

| conformer | shape | relative energy (kJ/mol) |
| --- | --- | --- |
| 1 | C1-N2-C3-C4 -178°; C6-C7-C8-O9 -178°; C7-C8-O9-C10 68°; C8-O9-C10-N11 -175°; O9-C10-N11-H34 -165° | 0.0 |
| 2 | C1-N2-C3-C4 -79°; C6-C7-C8-O9 62°; C7-C8-O9-C10 147°; C8-O9-C10-N11 179°; O9-C10-N11-H34 20° | 6.9 |
| 3 | C1-N2-C3-C4 -162°; C6-C7-C8-O9 -49°; C7-C8-O9-C10 151°; C8-O9-C10-N11 179°; O9-C10-N11-H34 -19° | 8.0 |
| 4 | C1-N2-C3-C4 -178°; C6-C7-C8-O9 53°; C7-C8-O9-C10 145°; C8-O9-C10-N11 -175°; O9-C10-N11-H34 -166° | 10.7 |
| 5 | C1-N2-C3-C4 63°; C6-C7-C8-O9 -175°; C7-C8-O9-C10 70°; C8-O9-C10-N11 -175°; O9-C10-N11-H34 -166° | 14.7 |

**CN[C@@H]1CCC[C@H]([C@H](OC(N)=O)c2cc[nH]n2)SCN1**

| conformer | shape | relative energy (kJ/mol) |
| --- | --- | --- |
| 1 | C1-N2-C3-C4 -70°; C6-C7-C8-O9 180°; C7-C8-O9-C10 102°; C8-O9-C10-N11 -175°; O9-C10-N11-H34 167° | 0.0 |
| 2 | C1-N2-C3-C4 -173°; C6-C7-C8-O9 179°; C7-C8-O9-C10 102°; C8-O9-C10-N11 -175°; O9-C10-N11-H34 21° | 2.6 |
| 3 | C1-N2-C3-C4 -174°; C6-C7-C8-O9 56°; C7-C8-O9-C10 161°; C8-O9-C10-N11 177°; O9-C10-N11-H34 -20° | 3.3 |
| 4 | C1-N2-C3-C4 52°; C6-C7-C8-O9 -180°; C7-C8-O9-C10 102°; C8-O9-C10-N11 -174°; O9-C10-N11-H34 22° | 4.1 |
| 5 | C1-N2-C3-C4 52°; C6-C7-C8-O9 56°; C7-C8-O9-C10 152°; C8-O9-C10-N11 179°; O9-C10-N11-H34 -166° | 6.2 |

**CN[C@@H]1CCC[C@@](C)(OC)C1**

| conformer | shape | relative energy (kJ/mol) |
| --- | --- | --- |
| 1 | C1-N2-C3-C4 -72°; C6-C7-O9-C10 174°; N2 on C3 equatorial; C8 on C7 equatorial; O9 on C7 axial | 0.0 |
| 2 | C1-N2-C3-C4 -171°; C6-C7-O9-C10 175°; N2 on C3 equatorial; C8 on C7 equatorial; O9 on C7 axial | 1.9 |
| 3 | C1-N2-C3-C4 -171°; C6-C7-O9-C10 -66°; N2 on C3 axial; C8 on C7 axial; O9 on C7 equatorial | 9.1 |
| 4 | C1-N2-C3-C4 -170°; C6-C7-O9-C10 -178°; N2 on C3 axial; C8 on C7 axial; O9 on C7 equatorial | 9.5 |
| 5 | C1-N2-C3-C4 -72°; C6-C7-O9-C10 -178°; N2 on C3 axial; C8 on C7 axial; O9 on C7 equatorial | 9.9 |

**CN[C@@H]1CCC[C@](C)(OC)C1**

| conformer | shape | relative energy (kJ/mol) |
| --- | --- | --- |
| 1 | C1-N2-C3-C4 -52°; C6-C7-O9-C10 67°; N2 on C3 axial; C8 on C7 equatorial; O9 on C7 axial; hydrogen bond N2-H···O9 2.10 Å | 0.0 |
| 2 | C1-N2-C3-C4 -73°; C6-C7-O9-C10 -177°; N2 on C3 equatorial; C8 on C7 axial; O9 on C7 equatorial | 1.2 |
| 3 | C1-N2-C3-C4 -74°; C6-C7-O9-C10 60°; N2 on C3 equatorial; C8 on C7 axial; O9 on C7 equatorial | 1.3 |
| 4 | C1-N2-C3-C4 -167°; C6-C7-O9-C10 -53°; N2 on C3 equatorial; C8 on C7 axial; O9 on C7 equatorial | 3.4 |
| 5 | C1-N2-C3-C4 -66°; C6-C7-O9-C10 -73°; N2 on C3 equatorial; C8 on C7 axial; O9 on C7 equatorial | 5.8 |

**CN[C@@H]1CCC[C@H](C)C1**

| conformer | shape | relative energy (kJ/mol) |
| --- | --- | --- |
| 1 | C1-N2-C3-C4 -73°; N2 on C3 equatorial; C8 on C7 equatorial | 0.0 |
| 2 | C1-N2-C3-C4 -166°; N2 on C3 equatorial; C8 on C7 equatorial | 0.2 |
| 3 | C1-N2-C3-C4 64°; N2 on C3 equatorial; C8 on C7 equatorial | 7.9 |
| 4 | C1-N2-C3-C4 -171°; N2 on C3 axial; C8 on C7 axial | 13.4 |
| 5 | C1-N2-C3-C4 -66°; N2 on C3 axial; C8 on C7 axial | 20.2 |